## Conformers of CO[C@H](NC(=O)c1ccccc1)C(C)=O (computed, isolated molecules, atoms numbered as in the SMILES, hydrogens last, from a machine-learned potential, ±0.1 kcal/mol)

conformer	shape	energy above the lowest (kcal/mol)
1	C1-O2-C3-N4 -68°; O2-C3-N4-C5 103°; C3-N4-C5-O6 -13°; N4-C5-C7-C8 156°; O2-C3-C13-C14 -56°	0.00
2	C1-O2-C3-N4 -67°; O2-C3-N4-C5 103°; C3-N4-C5-O6 -13°; N4-C5-C7-C8 171°; O2-C3-C13-C14 -56°	0.13
3	C1-O2-C3-N4 -65°; O2-C3-N4-C5 -77°; C3-N4-C5-O6 5°; N4-C5-C7-C8 -22°; O2-C3-C13-C14 -3°	3.60
4	C1-O2-C3-N4 -161°; O2-C3-N4-C5 178°; C3-N4-C5-O6 7°; N4-C5-C7-C8 -21°; O2-C3-C13-C14 84°	4.24
5	C1-O2-C3-N4 -161°; O2-C3-N4-C5 -179°; C3-N4-C5-O6 5°; N4-C5-C7-C8 -169°; O2-C3-C13-C14 82°	4.54